Calculated positions (Å), relaxed molecules. Atoms in the order of the SMILES, hydrogens last

**CC(=O)CCSC(=O)Cc1ccc(N)cc1**

Bonds of each atom but hydrogen, with their lengths:
C1: C2 1.503, H17 1.093, H18 1.090, H19 1.086
C2: C1 1.503, O3 1.210, C4 1.519
O3: C2 1.210
C4: C2 1.519, C5 1.518, H20 1.095, H21 1.089
C5: C4 1.518, S6 1.809, H22 1.087, H23 1.086
S6: C5 1.809, C7 1.772
C7: S6 1.772, O8 1.208, C9 1.516
O8: C7 1.208
C9: C7 1.516, C10 1.510, H24 1.088, H25 1.090
C10: C9 1.510, C11 1.393, C16 1.395
C11: C10 1.393, C12 1.388, H26 1.082
C12: C11 1.388, C13 1.396, H27 1.083
C13: C12 1.396, N14 1.395, C15 1.397
N14: C13 1.395, H28 1.005, H29 1.007
C15: C13 1.397, C16 1.387, H30 1.083
C16: C10 1.395, C15 1.387, H31 1.082

Double bonds: C2=O3, C7=O8
Aromatic bonds: C10:C11, C10:C16, C11:C12, C12:C13, C13:C15, C15:C16

Angles: C1–C2–O3 123°, C1–C2–C4 116°, O3–C2–C4 121°, C2–C4–C5 112°, C4–C5–S6 111°, C5–S6–C7 99°, S6–C7–O8 124°, S6–C7–C9 113°, O8–C7–C9 123°, C7–C9–C10 108°, C9–C10–C11 121°, C9–C10–C16 120°, C11–C10–C16 118°, C10–C11–C12 121°, C11–C12–C13 121°, C12–C13–N14 121°, C12–C13–C15 119°, N14–C13–C15 121°, C13–C15–C16 121°, C10–C16–C15 121°

{"atoms": ["C", "C", "O", "C", "C", "S", "C", "O", "C", "C", "C", "C", "C", "N", "C", "C", "H", "H", "H", "H", "H", "H", "H", "H", "H", "H", "H", "H", "H", "H", "H"],
 "positions": [[-1.114, 1.631, -1.54], [-2.164, 1.544, -0.468], [-2.492, 2.498, 0.201], [-2.801, 0.181, -0.26], [-3.19, -0.061, 1.187], [-1.735, -0.041, 2.261], [-0.974, -1.548, 1.724], [-1.529, -2.369, 1.034], [0.486, -1.643, 2.121], [1.3, -0.995, 1.027], [1.774, 0.309, 1.154], [2.463, 0.926, 0.119], [2.689, 0.252, -1.083], [3.434, 0.845, -2.102], [2.211, -1.054, -1.217], [1.524, -1.663, -0.177], [-0.236, 1.07, -1.21], [-1.469, 1.166, -2.46], [-0.843, 2.668, -1.717], [-3.694, 0.147, -0.892], [-2.136, -0.606, -0.613], [-3.829, 0.737, 1.557], [-3.688, -1.019, 1.306], [0.734, -2.697, 2.227], [0.652, -1.134, 3.07], [1.596, 0.855, 2.071], [2.83, 1.937, 0.242], [3.42, 1.85, -2.098], [3.248, 0.478, -3.021], [2.386, -1.594, -2.139], [1.148, -2.67, -0.304]]}

**C=CO[C@@H](/C=C/N)C1CCC1**

Bonds of each atom but hydrogen, with their lengths:
C1: C2 1.333, H12 1.078, H13 1.078
C2: C1 1.333, O3 1.354, H14 1.081
O3: C2 1.354, C4 1.427
C4: O3 1.427, C5 1.501, C8 1.517, H15 1.096
C5: C4 1.501, C6 1.335, H16 1.085
C6: C5 1.335, N7 1.395, H17 1.082
N7: C6 1.395, H18 1.007, H19 1.006
C8: C4 1.517, C9 1.545, C11 1.545, H20 1.091
C9: C8 1.545, C10 1.545, H21 1.087, H22 1.088
C10: C9 1.545, C11 1.545, H23 1.089, H24 1.086
C11: C8 1.545, C10 1.545, H25 1.089, H26 1.088

Double bonds: C1=C2, C5=C6

Angles: C1–C2–O3 128°, C2–O3–C4 118°, O3–C4–C5 112°, O3–C4–C8 107°, C5–C4–C8 111°, C4–C5–C6 124°, C5–C6–N7 126°, C4–C8–C9 119°, C4–C8–C11 119°, C9–C8–C11 89°, C8–C9–C10 88°, C9–C10–C11 89°, C8–C11–C10 88°

{"atoms": ["C", "C", "O", "C", "C", "C", "N", "C", "C", "C", "C", "H", "H", "H", "H", "H", "H", "H", "H", "H", "H", "H", "H", "H", "H", "H"],
 "positions": [[0.659, -1.358, 2.774], [0.398, -1.848, 1.562], [0.027, -1.179, 0.445], [-0.267, 0.212, 0.57], [0.973, 1.058, 0.588], [2.189, 0.604, 0.277], [3.339, 1.382, 0.146], [-1.166, 0.581, -0.595], [-0.721, 0.21, -2.027], [-2.201, -0.094, -2.351], [-2.466, -0.219, -0.834], [0.922, -2.052, 3.556], [0.638, -0.305, 3.005], [0.463, -2.907, 1.353], [-0.828, 0.354, 1.501], [0.827, 2.107, 0.822], [2.329, -0.444, 0.046], [3.271, 2.295, 0.565], [4.184, 0.915, 0.427], [-1.382, 1.649, -0.532], [-0.21, 0.971, -2.612], [-0.123, -0.699, -2.013], [-2.701, 0.779, -2.768], [-2.415, -0.958, -2.974], [-3.394, 0.191, -0.439], [-2.347, -1.246, -0.495]]}

**CC(C)(C)C1=CCC[C@@H]1C(F)(F)F**

Bonds of each atom but hydrogen, with their lengths:
C1: C2 1.529, H14 1.088, H15 1.092, H16 1.090
C2: C1 1.529, C3 1.535, C4 1.531, C5 1.519
C3: C2 1.535, H17 1.092, H18 1.091, H19 1.087
C4: C2 1.531, H20 1.090, H21 1.089, H22 1.090
C5: C2 1.519, C6 1.339, C9 1.527
C6: C5 1.339, C7 1.499, H23 1.081
C7: C6 1.499, C8 1.534, H24 1.089, H25 1.093
C8: C7 1.534, C9 1.543, H26 1.089, H27 1.087
C9: C5 1.527, C8 1.543, C10 1.513, H28 1.090
C10: C9 1.513, F11 1.341, F12 1.339, F13 1.342
F11: C10 1.341
F12: C10 1.339
F13: C10 1.342

Double bond: C5=C6

Angles: C1–C2–C3 110°, C1–C2–C4 108°, C1–C2–C5 111°, C3–C2–C4 108°, C3–C2–C5 111°, C4–C2–C5 110°, C2–C5–C6 126°, C2–C5–C9 125°, C6–C5–C9 109°, C5–C6–C7 114°, C6–C7–C8 102°, C7–C8–C9 105°, C5–C9–C8 103°, C5–C9–C10 114°, C8–C9–C10 110°, C9–C10–F11 113°, C9–C10–F12 112°, C9–C10–F13 111°, F11–C10–F12 107°, F11–C10–F13 106°, F12–C10–F13 107°

{"atoms": ["C", "C", "C", "C", "C", "C", "C", "C", "C", "C", "F", "F", "F", "H", "H", "H", "H", "H", "H", "H", "H", "H", "H", "H", "H", "H", "H", "H"],
 "positions": [[1.824, 0.104, 1.341], [0.327, -0.207, 1.305], [0.111, -1.713, 1.506], [-0.341, 0.524, 2.473], [-0.289, 0.249, -0.006], [-1.551, 0.663, -0.173], [-1.872, 1.059, -1.583], [-0.479, 1.192, -2.212], [0.447, 0.317, -1.342], [0.667, -1.029, -1.998], [1.525, -1.804, -1.318], [-0.47, -1.724, -2.133], [1.188, -0.888, -3.227], [2.369, -0.442, 0.574], [2.006, 1.172, 1.204], [2.233, -0.183, 2.31], [0.519, -2.017, 2.472], [-0.954, -1.948, 1.496], [0.599, -2.302, 0.734], [-1.397, 0.266, 2.555], [-0.26, 1.604, 2.358], [0.141, 0.237, 3.408], [-2.286, 0.703, 0.618], [-2.439, 1.987, -1.64], [-2.468, 0.286, -2.075], [-0.142, 2.224, -2.13], [-0.448, 0.916, -3.263], [1.441, 0.754, -1.249]]}

**Nc1ccc(C(=O)O)s1**

Bonds of each atom but hydrogen, with their lengths:
N1: C2 1.384, H10 1.007, H11 1.007
C2: N1 1.384, C3 1.376, S9 1.721
C3: C2 1.376, C4 1.411, H12 1.080
C4: C3 1.411, C5 1.371, H13 1.079
C5: C4 1.371, C6 1.453, S9 1.726
C6: C5 1.453, O7 1.208, O8 1.352
O7: C6 1.208
O8: C6 1.352, H14 0.964
S9: C2 1.721, C5 1.726

Double bond: C6=O7
Aromatic bonds: C2:C3, C2:S9, C3:C4, C4:C5, C5:S9

Angles: N1–C2–C3 127°, N1–C2–S9 120°, C3–C2–S9 112°, C2–C3–C4 112°, C3–C4–C5 113°, C4–C5–C6 129°, C4–C5–S9 112°, C6–C5–S9 119°, C5–C6–O7 125°, C5–C6–O8 112°, O7–C6–O8 123°, C2–S9–C5 91°

{"atoms": ["N", "C", "C", "C", "C", "C", "O", "O", "S", "H", "H", "H", "H", "H"],
 "positions": [[0.441, 1.197, -2.693], [0.151, 0.668, -1.447], [-0.966, 0.901, -0.678], [-0.893, 0.254, 0.574], [0.266, -0.458, 0.743], [0.705, -1.253, 1.877], [1.746, -1.864, 1.933], [-0.188, -1.243, 2.892], [1.292, -0.336, -0.64], [-0.375, 1.467, -3.217], [1.073, 0.648, -3.252], [-1.792, 1.514, -1.006], [-1.658, 0.299, 1.334], [0.199, -1.795, 3.581]]}